Distorted molecules, calculated positions (Å), relaxed positions (Å), forces (kcal/mol/Å, ±0.2) and work on the way back, half of force times distance (kcal/mol). Atoms in the order of the SMILES, hydrogens last

**C=C(C)[C@@H]1C=C(N(C)C)C1**

Positions:
C1 1.788 2.050 -0.145
C2 0.956 1.907 0.791
C3 0.506 2.926 1.858
C4 0.706 0.459 1.277
C5 0.971 -0.688 0.340
C6 -0.240 -1.050 -0.069
N7 -0.910 -2.060 -0.864
C8 0.085 -2.783 -1.505
C9 -2.174 -1.651 -1.417
C10 -0.714 0.145 0.747
H11 2.214 1.460 -0.815
H12 2.054 3.131 -0.501
H13 0.762 3.873 1.405
H14 0.912 2.835 2.738
H15 -0.718 3.040 1.770
H16 0.747 0.191 2.223
H17 2.017 -1.048 0.111
H18 0.928 -2.988 -1.140
H19 0.523 -2.245 -2.224
H20 -0.410 -3.617 -2.027
H21 -1.914 -0.972 -2.231
H22 -2.736 -1.123 -0.756
H23 -2.616 -2.697 -1.786
H24 -1.399 -0.234 1.608
H25 -1.528 0.854 0.330

Relaxed positions:
C1 1.780 2.176 -0.216
C2 1.024 1.889 0.846
C3 0.498 2.949 1.767
C4 0.619 0.488 1.190
C5 1.042 -0.654 0.290
C6 -0.230 -0.987 -0.017
N7 -0.832 -1.999 -0.726
C8 0.078 -2.787 -1.528
C9 -2.070 -1.651 -1.395
C10 -0.859 0.112 0.803
H11 2.144 1.395 -0.868
H12 2.044 3.197 -0.455
H13 0.778 3.946 1.433
H14 0.881 2.803 2.779
H15 -0.591 2.898 1.831
H16 0.799 0.312 2.256
H17 2.009 -1.061 0.038
H18 0.901 -3.133 -0.905
H19 0.493 -2.212 -2.365
H20 -0.449 -3.654 -1.925
H21 -1.903 -1.030 -2.284
H22 -2.715 -1.107 -0.709
H23 -2.582 -2.561 -1.701
H24 -1.492 -0.218 1.628
H25 -1.368 0.890 0.232

Forces:
C1 40.6 166.3 -62.7
C2 -26.7 -68.9 154.9
C3 -116.4 29.7 -182.4
C4 -64.7 33.2 -165.2
C5 121.6 -33.0 -19.7
C6 -47.2 18.2 -4.3
N7 42.9 76.4 132.4
C8 -169.7 -34.2 -103.3
C9 52.7 -88.7 -83.9
C10 -146.9 -25.7 47.1
H11 32.0 -80.8 -48.6
H12 -13.2 -35.4 21.0
H13 9.7 13.8 6.8
H14 40.7 -20.4 111.6
H15 67.7 -17.8 22.9
H16 15.1 -10.5 107.3
H17 -27.5 -2.6 3.9
H18 132.5 -57.2 119.9
H19 22.9 62.7 -93.4
H20 14.5 -4.3 7.9
H21 -17.5 -3.2 -15.3
H22 -38.8 21.4 49.9
H23 4.9 61.9 12.4
H24 23.1 5.4 -18.9
H25 47.7 -6.4 -0.4

Work:
C1 12.5
C2 4.0
C3 9.1
C4 10.5
C5 4.2
C6 0.2
N7 13.1
C8 1.9
C9 1.8
C10 12.4
H11 2.8
H12 -0.6
H13 0.7
H14 2.0
H15 6.3
H16 1.5
H17 0.0
H18 16.4
H19 7.3
H20 0.2
H21 0.4
H22 0.9
H23 4.8
H24 -1.2
H25 3.7

Sum of the work: 115.0 kcal/mol. Energy above the relaxed shape: 115.6 kcal/mol

**CS/C=C/C(=O)OCN**

Positions:
C1 -3.613 1.018 -2.449
S2 -1.520 0.759 -2.703
C3 -0.984 0.418 -1.241
C4 0.146 0.126 -0.848
C5 0.430 -0.324 0.608
O6 -0.446 -0.050 1.498
O7 1.671 -0.644 0.994
C8 1.853 -0.815 2.171
N9 3.288 -1.040 2.339
H10 -3.646 1.610 -3.584
H11 -3.913 0.269 -2.271
H12 -3.411 1.891 -1.916
H13 -1.731 0.487 -0.434
H14 0.903 0.125 -1.436
H15 1.605 0.086 3.021
H16 1.486 -1.612 2.580
H17 4.022 -0.228 2.076
H18 3.613 -1.847 1.823

Relaxed positions:
C1 -3.319 1.090 -2.582
S2 -1.550 0.824 -2.796
C3 -1.105 0.427 -1.171
C4 0.142 0.130 -0.780
C5 0.384 -0.190 0.636
O6 -0.457 -0.213 1.506
O7 1.682 -0.460 0.857
C8 2.008 -0.790 2.239
N9 3.390 -1.066 2.372
H10 -3.710 1.349 -3.562
H11 -3.805 0.183 -2.233
H12 -3.505 1.911 -1.894
H13 -1.895 0.420 -0.430
H14 0.984 0.115 -1.456
H15 1.724 0.057 2.857
H16 1.414 -1.654 2.522
H17 3.955 -0.273 2.109
H18 3.666 -1.857 1.807

Forces:
C1 266.5 454.2 -216.4
S2 -74.9 22.9 -103.4
C3 -163.4 24.5 72.0
C4 104.7 -74.5 163.6
C5 -99.6 90.5 37.3
O6 58.9 -40.1 -62.1
O7 -84.5 47.4 -298.4
C8 151.5 100.3 272.6
N9 74.1 43.9 10.5
H10 -17.3 -59.5 67.2
H11 -179.2 -405.1 100.8
H12 -19.9 13.7 47.1
H13 0.8 -7.2 -6.5
H14 116.7 -7.6 -86.9
H15 5.8 -42.9 -62.7
H16 -67.9 -109.1 51.0
H17 -67.0 -51.0 16.0
H18 -5.3 -0.4 -1.8

Work:
C1 69.9
S2 6.7
C3 12.5
C4 5.2
C5 8.9
O6 2.7
O7 24.3
C8 22.3
N9 3.4
H10 9.1
H11 9.7
H12 1.6
H13 0.2
H14 5.6
H15 6.1
H16 3.3
H17 3.7
H18 -0.1

Sum of the work: 194.9 kcal/mol. Energy above the relaxed shape: 177.9 kcal/mol

**O=[N+]([O-])/C=C(/O)Cc1ccc(Cl)cc1**

Positions:
O1 3.416 -0.994 -1.393
N2 3.611 -1.419 -0.276
O3 4.732 -1.731 0.119
C4 2.587 -1.604 0.625
C5 1.322 -1.155 0.449
O6 0.403 -1.472 1.412
C7 0.783 -0.348 -0.715
C8 -0.523 0.342 -0.366
C9 -0.506 1.633 0.159
C10 -1.675 2.306 0.486
C11 -2.889 1.650 0.238
Cl12 -4.340 2.432 0.676
C13 -2.935 0.406 -0.346
C14 -1.706 -0.219 -0.689
H15 2.897 -2.153 1.494
H16 -0.430 -1.054 1.233
H17 1.534 0.368 -1.081
H18 0.660 -1.026 -1.608
H19 0.475 2.114 0.367
H20 -1.658 3.281 0.938
H21 -3.890 -0.083 -0.539
H22 -1.800 -1.218 -1.140

Relaxed positions:
O1 3.389 -0.956 -1.412
N2 3.624 -1.410 -0.292
O3 4.741 -1.723 0.102
C4 2.553 -1.609 0.631
C5 1.301 -1.157 0.440
O6 0.425 -1.476 1.411
C7 0.782 -0.358 -0.732
C8 -0.508 0.353 -0.421
C9 -0.491 1.622 0.163
C10 -1.672 2.275 0.488
C11 -2.886 1.649 0.231
Cl12 -4.360 2.455 0.639
C13 -2.933 0.389 -0.346
C14 -1.741 -0.251 -0.670
H15 2.844 -2.141 1.519
H16 -0.412 -1.026 1.240
H17 1.549 0.347 -1.040
H18 0.650 -1.039 -1.574
H19 0.456 2.105 0.363
H20 -1.657 3.258 0.936
H21 -3.886 -0.078 -0.543
H22 -1.773 -1.230 -1.131

Forces:
O1 -16.1 14.0 -28.6
N2 40.6 -3.2 -7.2
O3 7.3 -3.8 8.0
C4 -44.3 -4.3 28.6
C5 -13.6 0.3 2.9
O6 39.7 -11.0 -2.9
C7 5.0 -7.5 -20.8
C8 41.8 12.2 -18.4
C9 20.8 20.6 18.5
C10 2.0 -18.3 -6.8
C11 8.9 6.7 2.2
Cl12 -13.4 6.7 3.6
C13 13.5 -10.9 -8.3
C14 -65.8 -28.8 1.2
H15 -3.2 0.1 3.1
H16 -12.8 9.8 -7.1
H17 -5.2 -4.5 9.7
H18 -1.4 11.0 22.8
H19 -19.9 -9.1 -4.5
H20 -0.6 3.9 0.2
H21 7.8 4.3 0.5
H22 8.9 11.7 3.3

Work:
O1 0.8
N2 0.3
O3 -0.1
C4 0.8
C5 0.1
O6 0.5
C7 0.2
C8 0.9
C9 0.1
C10 0.3
C11 0.0
Cl12 0.1
C13 0.1
C14 1.6
H15 0.1
H16 0.0
H17 0.2
H18 0.3
H19 0.2
H20 0.0
H21 0.0
H22 0.1

Sum of the work: 6.7 kcal/mol. Energy above the relaxed shape: 6.6 kcal/mol

**CC(=O)OCOC(=S)CP(C)C**

Positions:
C1 0.052 -2.826 3.006
C2 0.429 -2.146 1.656
O3 1.340 -1.329 1.526
O4 -0.353 -2.581 0.637
C5 -0.144 -1.983 -0.573
O6 -0.830 -0.740 -0.559
C7 -0.778 0.059 -1.566
S8 -0.013 -0.366 -2.980
C9 -1.506 1.391 -1.377
P10 -0.508 2.728 -0.649
C11 0.954 2.766 -1.771
C12 0.246 1.919 0.810
H13 -0.932 -2.673 3.160
H14 0.722 -2.486 3.738
H15 0.259 -3.941 2.805
H16 0.858 -1.809 -0.748
H17 -0.619 -2.586 -1.328
H18 -1.893 1.718 -2.321
H19 -2.347 1.175 -0.706
H20 0.655 3.075 -2.751
H21 1.649 3.542 -1.376
H22 1.469 1.787 -1.830
H23 -0.499 1.631 1.517
H24 0.829 0.984 0.557
H25 0.907 2.594 1.271

Relaxed positions:
C1 0.117 -2.842 2.949
C2 0.449 -2.143 1.671
O3 1.318 -1.333 1.507
O4 -0.381 -2.559 0.672
C5 -0.168 -1.954 -0.573
O6 -0.850 -0.705 -0.527
C7 -0.802 0.059 -1.624
S8 -0.031 -0.358 -3.005
C9 -1.513 1.344 -1.400
P10 -0.493 2.719 -0.645
C11 0.955 2.776 -1.768
C12 0.264 1.882 0.799
H13 -0.931 -2.683 3.192
H14 0.752 -2.465 3.742
H15 0.268 -3.913 2.825
H16 0.888 -1.787 -0.767
H17 -0.619 -2.592 -1.326
H18 -1.880 1.726 -2.349
H19 -2.354 1.188 -0.723
H20 0.639 3.095 -2.760
H21 1.646 3.522 -1.375
H22 1.470 1.820 -1.852
H23 -0.511 1.612 1.515
H24 0.833 0.990 0.544
H25 0.930 2.599 1.280

Forces:
C1 76.5 -49.2 -88.1
C2 37.3 24.5 31.2
O3 -42.2 -35.5 -1.3
O4 -7.1 -7.0 28.5
C5 -38.0 2.1 -18.8
O6 -14.9 -1.5 53.8
C7 5.4 23.1 -61.3
S8 -4.9 8.1 8.9
C9 1.5 -47.5 15.7
P10 12.1 16.7 3.8
C11 14.5 -1.6 21.5
C12 8.2 -43.3 -30.2
H13 -72.8 9.2 20.5
H14 12.0 12.8 23.3
H15 -12.2 35.9 11.9
H16 48.5 7.2 -12.1
H17 2.5 -8.0 -5.8
H18 -1.9 3.4 -11.5
H19 2.3 6.7 -1.2
H20 -4.3 2.6 -13.8
H21 -9.1 -13.3 -4.9
H22 -4.7 13.0 0.3
H23 -14.7 -2.5 11.9
H24 -12.8 22.6 4.2
H25 18.9 21.8 13.2

Work:
C1 5.4
C2 0.6
O3 0.5
O4 0.5
C5 0.5
O6 1.0
C7 1.7
S8 0.0
C9 0.9
P10 0.0
C11 0.0
C12 1.0
H13 0.2
H14 0.4
H15 0.6
H16 0.9
H17 0.0
H18 0.2
H19 0.0
H20 0.1
H21 0.1
H22 0.2
H23 0.1
H24 0.0
H25 0.3

Sum of the work: 15.5 kcal/mol. Energy above the relaxed shape: 15.3 kcal/mol